Computed geometry (gas phase, Å, at the energy minimum):

32
C13H16O3
H 1.9901 2.7432 2.2921
H 0.4393 4.6913 2.2237
C -0.7972 -0.5782 -2.2999
H -0.2965 3.2970 1.4373
C -0.1092 -1.5726 -2.9937
O -0.7025 -2.9705 1.7326
C 1.1377 2.7801 2.9703
H -0.1362 0.3977 -4.8022
H -0.9712 -3.5127 0.9856
C 0.4324 0.5533 1.9498
H -1.3757 0.1548 -0.3754
H -0.3374 -1.0516 3.2138
C -0.1406 -0.7795 2.1848
H -0.3592 -0.7714 -6.1221
C 0.4410 -2.6445 -0.9127
O 0.7550 0.9888 0.8582
H -0.2947 1.3686 3.7780
C -0.3484 -1.7420 1.2636
H 0.9444 -3.4390 -0.3764
C -0.8515 -0.6212 -0.9121
H 1.0513 -3.3613 -2.8485
C -0.2383 -1.6469 -0.2019
H -0.7912 3.7575 3.0703
H -1.2864 0.2293 -2.8213
O 0.0101 -1.6205 -4.3432
C 0.5129 -2.6072 -2.2932
C -0.5739 -0.5620 -5.0800
C 0.0587 3.6844 2.3901
H 1.4933 3.1954 3.9145
H -1.6540 -0.5264 -4.9310
C 0.6449 1.3646 3.2166
H 1.3530 0.8014 3.8322

Structure: CCCC(=O)/C=C(/O)c1ccc(OC)cc1

24
C6H12BNO4
O 0.2870 -1.2934 0.1101
C 2.4371 -0.3711 -0.3237
H 2.8775 -0.5362 0.6668
C -0.9783 1.3394 -0.0659
H 1.2833 -2.5693 -0.7408
H -1.5459 -1.1606 1.6055
H -0.4812 0.1464 2.1186
C -1.4977 -0.0983 1.8287
O -1.5014 2.4111 -0.7082
H -0.8771 2.6673 -1.3924
H -3.5064 1.2651 -0.5066
O 2.0877 -2.7342 -1.2660
H 2.8669 0.5562 -0.6985
H 4.2065 -2.3916 -2.3440
C 0.3669 1.0448 -0.2047
B 2.8564 -1.6224 -1.2026
N -1.8776 0.7027 0.6805
O 4.0402 -1.5677 -1.8806
H -3.6944 1.6225 1.2170
C -3.3046 0.9042 0.4945
H -3.8061 -0.0502 0.6414
H -2.1777 0.1495 2.6444
H 0.9951 1.8462 -0.5673
C 0.9438 -0.2604 -0.1060

Structure: CN(C)/C(O)=C\C(=O)CB(O)O